## Heats of reaction, computed (isolated molecules, 298.15 K, machine-learned potential, ±3 kJ/mol)

reaction,heat of reaction (kJ/mol),Gibbs energy of reaction (kJ/mol)
COCNS(=O)(=O)CS + ClCl = O=S(=O)(CS)NCOCCl + Cl,-131,-127
COCNS(=O)(=O)CS + ClCl = COCNS(=O)(=O)C(S)Cl + Cl,-91,-89
CC#CC(F)CC(F)F + ClCl = CC#CC(F)C(Cl)C(F)F + Cl,-102,-99
CC#CC(F)CC(F)F + C = CC#CC(F)CC + FCF,35,28
CC#CC(F)CC(F)F + [H][H] = CC=CC(F)CC(F)F,-175,-135
CC#CC(F)CC(F)F + ClCl = CC#CC(F)(Cl)CC(F)F + Cl,-112,-108
CC#CC(F)CC(F)F + C = C#CC + CC(F)CC(F)F,5,4